Computed bonds broken and formed (gas phase, 298.15 K, bond dissociation enthalpies in kcal/mol, ±0.5 kcal/mol):

N=C(O)CCCO + bromine, BrBr -> N=C(O)CCBr + OCBr
Broken: C-C in N=C(O)CCCO 87.0, Br-Br in bromine, BrBr 46.0
Formed: C-Br in N=C(O)CCBr 70.1, C-Br in OCBr 68.7
ΔH = 133.0 - 138.8 = -5.8 kcal/mol

O=C(O)CNC(=O)NCC(=O)O + bromine, BrBr -> O=C(O)Br + O=C(O)CNC(=O)NCBr
Broken: C-C in O=C(O)CNC(=O)NCC(=O)O 86.2, Br-Br in bromine, BrBr 46.0
Formed: C-Br in O=C(O)Br 68.8, C-Br in O=C(O)CNC(=O)NCBr 65.2
ΔH = 132.2 - 134.0 = -1.8 kcal/mol